## Reaction enthalpies from bond strengths (calculated, isolated molecules, 298.15 K, bond dissociation enthalpies in kJ/mol, ±1.9 kJ/mol)

NC1CCC(S)C1 + N -> NC1CCC(N)C1 + S
Broken: C-S in NC1CCC(S)C1 302.3, N-H in N 448.6
Formed: C-N in NC1CCC(N)C1 349.1, S-H in S 380.5
ΔH = 750.9 - 729.6 = 21.3 kJ/mol